# Calculated isomers (isolated molecules, 298.15 K)

## C12H12ClF (±1 kJ/mol)

isomer: enthalpy above the lowest of these (kJ/mol)
- FC/C(=C/c1ccc(Cl)cc1)C1CC1: 0.0
- FC/C(=C\c1ccc(Cl)cc1)C1CC1: 0.1

## C6H9NO (±1.5 kJ/mol)

- O=C[C@@H]1C[N@@]1C1CC1: 238.6
- CCC#CCC(N)=O: 87.5
- CC#CN1CCCO1: 370.4
- CC(=O)/N=C/C1CC1: 101.7
- C=CN1CCCC1=O: 0.0

## C8H10O2S (±0.9 kJ/mol)

- CC#C/C=C/C(=O)C[S@@](C)=O: 2.1
- CC#C/C=C\C(=O)C[S@@](C)=O: 0.0

## C8H14O4S (±1 kJ/mol)

- CO[C@@H]1CCC(=O)[C@H](S(C)(=O)=O)C1: 8.9
- CO[C@@H]1CCC(=O)[C@@H](S(C)(=O)=O)C1: 0.0

## C3H6N4 (±1.4 kJ/mol)

- NNc1cc[nH]n1: 164.2
- CCc1nn[nH]n1: 123.4
- CCn1ncnn1: 135.0
- NNc1ccn[nH]1: 174.9
- CCn1cnnn1: 149.6
- NCn1ccnn1: 127.9
- CNc1c[nH]nn1: 140.5
- CNc1nnc[nH]1: 84.1
- NNc1cnc[nH]1: 134.5
- NNc1cn[nH]c1: 189.9
- NNc1c[nH]cn1: 122.3
- Nc1c[nH]c(N)n1: 0.0

## C7H10N2OS (±2 kJ/mol)

- CC(C)c1csc(C(N)=O)n1: 0.0
- CNc1cc(C/C=N/O)cs1: 284.5
- ON[C@@H]1CCc2csnc2C1: 220.8
- C#C[C@@H]1S[C@]1(C)NNC(C)=O: 342.3

## C9H13NO2 (±0.9 kJ/mol)

- C=C[C@@H]1C(=O)NC(=O)[C@@H]1C(C)C: 8.4
- C=C[C@@H]1C(=O)NC(=O)[C@H]1C(C)C: 0.0

## C12H18N4O3 (±3 kJ/mol)

- CC(=O)N[C@@]1(CO)CC[C@H](Oc2ccnnc2)CN1: 159.5
- CO[C@@H]1CO[C@H](NC(=O)Nc2ccncn2)[C@H](C)C1: 35.9
- CC(=O)N[C@@H]1CCCC[C@@H](OC(=O)c2ncn[nH]2)C1: 0.0
- O=C(Nc1cnon1)[C@@H]1NC[C@@H]2CC[C@@H](CO)C[C@H]21: 240.9
- NNc1ccccc1[C@@H](O)O[C@H]1CN[C@@H](C=O)NC1: 235.0
- O=C(O[C@@]12CCCCN[C@H]1CCCN2)c1ncon1: 173.1
- COc1[nH]ncc1[C@@H](C(N)=O)[C@@]12CCN[C@@H]1CCO2: 139.4
- COC(=O)[C@@H]1CC[C@H]2[C@H](C[C@@H]2N(C)c2cnon2)N1: 372.2
- O=C(O[C@@H]1CCc2nonc2NC1)[C@@H]1CCCNC1: 252.3
- O=C(Nc1ccco1)N[C@@H]1N[C@H](O)[C@@H]2CCNC[C@@H]12: 78.5